Computed proton affinities (gas phase, 298.15 K, from a machine-learned potential, ±0.5 kcal/mol):

**CCCCCCCC(C)=O**

ion formed: atom | proton affinity (kcal/mol)
CCCCCCCC(C)=[OH+]: O | 201.0

**COC(=O)C(=O)CS**

COC(=O)C(=[OH+])CS: O | 195.3
COC(=[OH+])C(=O)CS: O | 195.2
COC(=O)C(=O)C[SH2+]: S | 187.1
C[OH+]C(=O)C(=O)CS: O | 178.0

**CN(C)C=NC(=O)CC1CCC1**

CN(C)C=[NH+]C(=O)CC1CCC1: N | 233.5
CN(C)C=NC(=[OH+])CC1CCC1: O | 228.2

**CC(=O)NCOCNC(C)=O**

CC(=O)NCOCNC(C)=[OH+]: O | 224.0

**NCNNCc1ccc(N=Cc2ccc3nccnc3c2)cc1Br**

[NH3+]CNNCc1ccc(N=Cc2ccc3nccnc3c2)cc1Br: N | 235.9
NCN[NH2+]Cc1ccc(N=Cc2ccc3nccnc3c2)cc1Br: N | 233.6
NCNNCc1ccc(N=Cc2ccc3ncc[nH+]c3c2)cc1Br: N | 231.9
NC[NH2+]NCc1ccc(N=Cc2ccc3nccnc3c2)cc1Br: N | 229.7
NCNNCc1ccc([NH+]=Cc2ccc3nccnc3c2)cc1Br: N | 225.1
NCNNCc1ccc(N=Cc2ccc3[nH+]ccnc3c2)cc1Br: N | 216.9